Conformers of C[Si](C)(C)[C@@H]1COC[C@H]1CN, calculated (isolated molecules, atoms numbered as in the SMILES, hydrogens last, ±0.1 kcal/mol)

conformer,shape,relative energy (kcal/mol)
1,C1-Si2-C5-C6 69°; C8-C9-C10-N11 -178°; C9-C10-N11-H29 -65°,0.00
2,C1-Si2-C5-C6 -67°; C8-C9-C10-N11 -180°; C9-C10-N11-H29 63°,0.45
3,C1-Si2-C5-C6 71°; C8-C9-C10-N11 -63°; C9-C10-N11-H29 -175°,0.68
4,C1-Si2-C5-C6 -165°; C8-C9-C10-N11 -60°; C9-C10-N11-H29 -58°,0.85